**Computed isomers (gas phase, 298.15 K)**

**C7H13N (±0.18 kcal/mol)**

isomer                   enthalpy above the lowest of these (kcal/mol)
C=C[C@@H]1CN[C@@H](C)C1  0.0
C=C[C@@H]1CN[C@H](C)C1   0.3

**C9H12S2 (±0.5 kcal/mol)**

isomer                      enthalpy above the lowest of these (kcal/mol)
C=C[C@@H](SC)S/C=C\C#CC     67.1
Cc1ccc(CSCS)cc1             0.0
CC(C)CC(=S)c1cccs1          9.5
C=C[C@@H]1CSC[C@H](C#CS)C1  52.7
c1csc(CSCC2CC2)c1           27.4

**C4H5N3O3 (±0.5 kcal/mol)**

isomer                     enthalpy above the lowest of these (kcal/mol)
[N-]=[N+]=NCC(=O)OCC=O     32.9
O=C[C@@H](O)c1n[nH]nc1O    13.0
OCc1nnc(/C=N/O)o1          45.2
OC/C(=N/O)c1conn1          64.4
CC#CNC(=O)N[N+](=O)[O-]    89.0
COC(=O)Cc1nnon1            39.4
NC(=O)c1noc(CO)n1          2.7
O/N=C\ONc1ncco1            77.0
O/N=C\COc1ncon1            59.8
Nc1cc([N+](=O)[O-])c(N)o1  52.5
[N-]=[N+]=NC(=O)CCC(=O)O   0.0
COC(=O)Nc1conn1            16.3

**C16H23N3O3 (±0.3 kcal/mol)**

isomer                                          enthalpy above the lowest of these (kcal/mol)
COc1ccc(C(=O)[C@@H]2CCNC[C@@H]2C)c(CC(N)=O)c1N  1.4
COc1ccc(C(=O)[C@@H]2CCNC[C@H]2C)c(CC(N)=O)c1N   0.0

**C10H10BF3O3 (±0.7 kcal/mol)**

isomer                            enthalpy above the lowest of these (kcal/mol)
OB(O)C/C(O)=C/c1ccc(C(F)(F)F)cc1  0.0
OB(O)/C=C\OCc1ccc(C(F)(F)F)cc1    14.1

**C10H9NO4 (±0.2 kcal/mol)**

isomer                                  enthalpy above the lowest of these (kcal/mol)
CC(=O)[C@@H]1C(=O)NC(=O)[C@@H]1c1ccco1  2.8
CC(=O)[C@@H]1C(=O)NC(=O)[C@H]1c1ccco1   0.0